**Bonds broken and formed, calculated (isolated molecules, 298.15 K, bond dissociation enthalpies in kJ/mol, ±3 kJ/mol)**

O=Cc1cccc(C(=O)CC2CC2)c1 + chlorine, ClCl → chlorocyclopropane, ClC1CC1 + O=Cc1cccc(C(=O)CCl)c1: ΔH -69 kJ/mol
  broken: C-C in O=Cc1cccc(C(=O)CC2CC2)c1 387, Cl-Cl in chlorine, ClCl 242
  formed: C-Cl in chlorocyclopropane, ClC1CC1 384, C-Cl in O=Cc1cccc(C(=O)CCl)c1 314

O=Cc1cccc(C(=O)C[N+](=O)[O-])c1 + chlorine, ClCl → O=Cc1cc(Cl)cc(C(=O)C[N+](=O)[O-])c1 + hydrogen chloride, Cl: ΔH -114 kJ/mol
  broken: C-H in O=Cc1cccc(C(=O)C[N+](=O)[O-])c1 475, Cl-Cl in chlorine, ClCl 242
  formed: C-Cl in O=Cc1cc(Cl)cc(C(=O)C[N+](=O)[O-])c1 400, H-Cl in hydrogen chloride, Cl 431

C#CCNC(=O)c1cccc(C#N)c1 + chloromethane, CCl → methane, C + C#CCNC(=O)c1cc(C#N)ccc1Cl: ΔH -8 kJ/mol
  broken: H-C in C#CCNC(=O)c1cccc(C#N)c1 467, C-Cl in chloromethane, CCl 350
  formed: H-C in methane, C 438, C-Cl in C#CCNC(=O)c1cc(C#N)ccc1Cl 387